Deprotonation enthalpies (calculated, isolated molecules, 298.15 K, ±2 kJ/mol):

COC(=O)CCCCC(C)=O:

| ion formed | atom | deprotonation enthalpy (kJ/mol) |
| --- | --- | --- |
| COC(=O)CCC[CH-]C(C)=O | C | 1516 |
| COC(=O)[CH-]CCCC(C)=O | C | 1524 |
| [CH2-]C(=O)CCCCC(=O)OC | C | 1531 |

COC(=O)CCCCC(F)(F)F:

| ion formed | atom | deprotonation enthalpy (kJ/mol) |
| --- | --- | --- |
| COC(=O)[CH-]CCCC(F)(F)F | C | 1525 |

COC(=O)CCCCC1CC1:

| ion formed | atom | deprotonation enthalpy (kJ/mol) |
| --- | --- | --- |
| COC(=O)[CH-]CCCC1CC1 | C | 1551 |

COC(=O)CCCCCO:

| ion formed | atom | deprotonation enthalpy (kJ/mol) |
| --- | --- | --- |
| COC(=O)[CH-]CCCCO | C | 1511 |
| COC(=O)CCCCC[O-] | O | 1552 |

COC(=O)CCCCCl:

| ion formed | atom | deprotonation enthalpy (kJ/mol) |
| --- | --- | --- |
| COC(=O)[CH-]CCCCl | C | 1523 |

COC(=O)CCCCF:

| ion formed | atom | deprotonation enthalpy (kJ/mol) |
| --- | --- | --- |
| COC(=O)[CH-]CCCF | C | 1531 |

COC(=O)CCCCNC(C)=O:

| ion formed | atom | deprotonation enthalpy (kJ/mol) |
| --- | --- | --- |
| COC(=O)[CH-]CCCNC(C)=O | C | 1488 |
| COC(=O)CCCC[N-]C(C)=O | N | 1492 |
| [CH2-]C(=O)NCCCCC(=O)OC | C | 1562 |

COC(=O)CCCCN[N+](=O)[O-]:

| ion formed | atom | deprotonation enthalpy (kJ/mol) |
| --- | --- | --- |
| COC(=O)CCCC[N-][N+](=O)[O-] | N | 1416 |
| COC(=O)[CH-]CCCN[N+](=O)[O-] | C | 1469 |